Heats of reaction (computed, gas phase, 298.15 K, from a machine-learned potential, ±0.6 kcal/mol)

reaction                                                                                      heat of reaction (kcal/mol)  Gibbs energy of reaction (kcal/mol)
CC(CN(C)C)[N+](=O)[O-] + chlorine (ClCl) = CC(CN(C)CCl)[N+](=O)[O-] + hydrogen chloride (Cl)  -34.4                        -33.7
CC(CN(C)C)[N+](=O)[O-] + methane (C) = CCN(C)C + CC[N+](=O)[O-]                               6.2                          3.8
CC(CN)CC(C)(C)C + chlorine (ClCl) = CC(CN)C(Cl)C(C)(C)C + hydrogen chloride (Cl)              -30.9                        -30.0
CC(CN)CC(C)(C)C + chlorine (ClCl) = CC(CN)CC(C)(C)CCl + hydrogen chloride (Cl)                -29.5                        -28.7
CC(CO)CBr + methane (C) = bromoethane (CCBr) + 1-propanol (CCCO)                              5.2                          2.8
CC(CO)CBr + chlorine (ClCl) = OCC(CCl)CBr + hydrogen chloride (Cl)                            -27.8                        -27.3
CC(CO)CC(C)(C)C = C=C(C)CC(C)(C)C + water (O)                                                 5.3                          -5.6
CC(CO)CC(C)(C)C + chlorine (ClCl) = CC(C)(C)CC(CO)CCl + hydrogen chloride (Cl)                -29.8                        -28.9
CC(CO)CC(N)=O + methane (C) = CC(C)CC(N)=O + methanol (CO)                                    7.8                          4.7
CC(CO)CC(N)=O + water (O) = CC(CO)CC(=O)O + ammonia (N)                                       1.7                          1.6
CC(CO)CC1CC1 + hydrogen ([H][H]) = CCCCC(C)CO                                                 -35.5                        -28.5
CC(CO)CC1CC1 = C=C(C)CC1CC1 + water (O)                                                       6.3                          -5.0
CC(CO)CCN = CC(C=O)CCN + hydrogen ([H][H])                                                    18.6                         9.0
CC(CO)CCN = C=C(C)CCN + water (O)                                                             8.3                          -3.9
CC(CO)CN(C)C + chlorine (ClCl) = CN(C)CC(CO)CCl + hydrogen chloride (Cl)                      -27.3                        -26.9
CC(CO)CN(C)C = CC(C=O)CN(C)C + hydrogen ([H][H])                                              20.1                         10.5